Relaxed molecules, calculated positions (pm). Atoms in no particular order

atom x y z
C1 76.1 -13.9 121.6
C2 -162.1 83.7 172.9
H3 -40.5 -317.6 -267.9
Cl4 336.7 -82.0 82.6
H5 -270.6 191.1 16.1
C6 -52.7 46.9 70.3
H7 58.2 -113.3 163.2
C8 140.4 -114.5 -96.0
H9 -95.0 -15.3 -8.7
H10 203.1 73.6 -28.7
C11 103.0 -188.8 -183.2
H12 117.0 48.6 201.2
H13 -41.2 216.7 -80.5
C14 180.7 -25.1 11.5
H15 -117.5 109.9 269.0
H16 -242.6 12.3 189.4
C17 -192.1 209.9 89.1
H18 56.6 -228.1 -384.9
H19 127.1 -363.8 -297.2
H20 22.6 251.8 81.4
C21 -52.1 195.1 25.5
C22 59.1 -279.2 -288.9
H23 -214.3 302.1 142.2

Bonds of each atom but hydrogen, with their lengths:
C1: C6 151.4, H7 109.2, H12 109.2, C14 152.3
C2: C6 154.4, H15 109.1, H16 108.9, C17 154.4
Cl4: C14 180.6
C6: C1 151.4, C2 154.4, H9 109.1, C21 154.8
C8: C11 120.5, C14 145.5
C11: C8 120.5, C22 145.8
C14: C1 152.3, Cl4 180.6, C8 145.5, H10 108.9
C17: C2 154.4, H5 108.8, C21 154.5, H23 108.7
C21: C6 154.8, H13 108.7, C17 154.5, H20 109.2
C22: H3 108.8, C11 145.8, H18 108.8, H19 108.9

Triple bond: C8#C11

SMILES: CC#C[C@H](Cl)CC1CCC1

Atoms in the order of the SMILES: C22, C11, C8, C14, Cl4, C1, C6, C21, C17, C2

---

atom x y z
C1 -150.4 72.5 180.4
C2 10.9 88.1 -286.0
H3 176.3 119.0 -157.7
C4 -167.5 15.9 319.0
C5 120.6 34.5 -197.8
O6 7.0 31.2 9.9
F7 62.6 156.5 -388.9
H8 260.2 -54.7 20.2
O9 -111.0 -144.8 85.8
C10 -84.2 -27.5 89.0
F11 -42.1 -0.6 376.6
F12 -72.4 170.4 -221.9
H13 -0.4 -127.2 -121.6
H14 -248.9 94.2 138.4
H15 -224.1 83.8 382.4
F16 -63.4 -10.9 -337.6
H17 150.6 -186.7 65.1
C18 187.6 -126.7 -17.6
H19 187.1 -22.4 -262.6
H20 -93.3 165.0 182.9
H21 237.3 -192.8 -88.6
H22 -215.5 -81.6 315.8
C23 72.7 -55.1 -85.2

Bonds of each atom but hydrogen, with their lengths:
C1: C4 150.7, C10 150.8, H14 109.3, H20 108.7
C2: C5 150.6, F7 133.9, F12 133.5, F16 134.1
C4: C1 150.7, F11 139.0, H15 108.8, H22 108.7
C5: C2 150.6, H3 108.9, H19 108.9, C23 151.7
O6: C10 134.2, C23 144.3
F7: C2 133.9
O9: C10 120.4
C10: C1 150.8, O6 134.2, O9 120.4
F11: C4 139.0
F12: C2 133.5
F16: C2 134.1
C18: H8 109.0, H17 108.7, H21 109.0, C23 151.3
C23: C5 151.7, O6 144.3, H13 108.9, C18 151.3

Double bond: O9=C10

SMILES: C[C@H](CC(F)(F)F)OC(=O)CCF

Atoms in the order of the SMILES: C18, C23, C5, C2, F7, F16, F12, O6, C10, O9, C1, C4, F11

---

atom x y z
H1 209.8 -144.8 -60.8
H2 -138.3 115.0 134.9
H3 -160.7 207.3 -84.6
C4 -74.0 -164.8 -44.2
C5 -73.8 -29.3 -10.1
H6 -139.6 -362.8 7.8
C7 -272.5 -312.4 233.2
O8 202.7 9.5 76.3
C9 -5.3 68.7 -96.9
H10 252.5 -24.7 269.2
H11 243.3 -171.2 168.7
H12 92.4 279.7 -249.3
C13 -62.3 187.6 -126.2
C14 -205.4 -216.5 150.4
C15 -72.0 408.8 -226.8
C16 129.5 32.1 -149.9
C17 -139.0 -258.2 35.0
H18 -257.0 -49.8 275.6
C19 -140.6 11.0 105.9
N20 -326.5 -389.8 300.2
H21 -24.6 -197.4 -134.9
C22 274.5 -66.3 171.4
C23 -5.4 294.5 -206.0
H24 -29.3 488.6 -285.6
H25 327.3 -15.0 -88.0
H26 382.1 -60.8 153.0
H27 -170.8 424.4 -185.5
O28 163.9 54.1 -264.1
C29 -206.3 -81.3 185.6
C30 225.6 -36.4 -54.2

Bonds of each atom but hydrogen, with their lengths:
C4: C5 139.7, C17 138.6, H21 108.3
C5: C4 139.7, C9 147.8, C19 139.8
C7: C14 143.4, N20 115.7
O8: C22 141.2, C30 140.2
C9: C5 147.8, C13 135.1, C16 149.4
C13: H3 108.6, C9 135.1, C23 145.0
C14: C7 143.4, C17 139.5, C29 139.7
C15: C23 133.9, H24 107.9, H27 108.2
C16: C9 149.4, O28 121.3, C30 151.9
C17: C4 138.6, H6 108.1, C14 139.5
C19: H2 108.0, C5 139.8, C29 138.5
N20: C7 115.7
C22: O8 141.2, H10 108.5, H11 109.5, H26 109.3
C23: H12 108.0, C13 145.0, C15 133.9
O28: C16 121.3
C29: C14 139.7, H18 108.0, C19 138.5
C30: H1 109.7, O8 140.2, C16 151.9, H25 109.3

Double bonds: C9=C13, C15=C23, C16=O28
Triple bond: C7#N20
Aromatic bonds: C4:C5, C4:C17, C5:C19, C14:C17, C14:C29, C19:C29

SMILES: C=C/C=C(\C(=O)COC)c1ccc(C#N)cc1

Atoms in the order of the SMILES: C15, C23, C13, C9, C16, O28, C30, O8, C22, C5, C19, C29, C14, C7, N20, C17, C4

---

atom x y z
C1 -122.1 44.6 24.1
N2 104.1 8.3 -18.3
O3 -212.6 120.0 43.6
H4 225.1 178.9 -35.1
C5 211.9 71.6 -36.1
H6 -234.2 -131.8 38.7
F7 321.4 1.5 -58.3
O8 1.7 102.1 3.6
H9 -65.5 -148.8 94.7
C10 -131.0 -104.7 20.0
H11 -98.5 -141.9 -76.9

Bonds of each atom but hydrogen, with their lengths:
C1: O3 119.4, O8 138.0, C10 149.6
N2: C5 126.3, O8 140.6
O3: C1 119.4
C5: N2 126.3, H4 108.1, F7 131.9
F7: C5 131.9
O8: C1 138.0, N2 140.6
C10: C1 149.6, H6 108.3, H9 108.7, H11 108.8

Double bonds: C1=O3, N2=C5

SMILES: CC(=O)O/N=C/F

Atoms in the order of the SMILES: C10, C1, O3, O8, N2, C5, F7